Computed bond lengths and angles of COC(=O)[C@]1(C(F)(F)F)O[C@H]2C[C@H](F)C[C@@H]2S1 (isolated molecules, atoms numbered as in the SMILES, hydrogens last)

bond,length (Å)
C1-O2,1.436
O2-C3,1.330
C3=O4,1.199
C3-C5,1.534
C5-C6,1.536
C6-F7,1.330
C6-F8,1.336
C6-F9,1.327
C5-O10,1.395
O10-C11,1.414
C11-C12,1.510
C12-C13,1.546
C13-F14,1.390
C13-C15,1.554
C15-C16,1.518
C16-S17,1.799
S17-C5,1.873
C16-C11,1.511
C1-H18,1.083
C1-H19,1.086
C1-H20,1.086
C11-H21,1.094
C12-H22,1.090
C12-H23,1.086
C13-H24,1.088
C15-H25,1.090
C15-H26,1.086
C16-H27,1.092

angle,value (degrees)
C1-O2-C3,114.5
O2-C3-O4,125.6
O2-C3-C5,111.3
O4-C3-C5,123.0
C3-C5-C6,113.2
C3-C5-O10,110.4
C3-C5-S17,106.7
C6-C5-O10,106.1
C6-C5-S17,110.8
O10-C5-S17,109.7
C5-C6-F7,110.5
C5-C6-F8,109.9
C5-C6-F9,112.5
F7-C6-F8,108.0